Conformers, calculated (gas phase, atoms numbered as in the SMILES, hydrogens last, ±0.4 kJ/mol)

NCC(=S)COc1ccccc1

conformer	shape	relative energy (kJ/mol)
1	H13-N1-C2-C3 -81°; N1-C2-C3-S4 -134°; C2-C3-C5-O6 34°; C3-C5-O6-C7 72°; C5-O6-C7-C8 4°	0.00
2	H13-N1-C2-C3 -57°; N1-C2-C3-S4 87°; C2-C3-C5-O6 35°; C3-C5-O6-C7 79°; C5-O6-C7-C8 179°	0.92
3	H13-N1-C2-C3 64°; N1-C2-C3-S4 120°; C2-C3-C5-O6 -27°; C3-C5-O6-C7 179°; C5-O6-C7-C8 -1°	1.60
4	H13-N1-C2-C3 -161°; N1-C2-C3-S4 -113°; C2-C3-C5-O6 37°; C3-C5-O6-C7 73°; C5-O6-C7-C8 -178°	2.63
5	H13-N1-C2-C3 -72°; N1-C2-C3-S4 97°; C2-C3-C5-O6 168°; C3-C5-O6-C7 -76°; C5-O6-C7-C8 178°	4.58

C[C@@]1(S(C)(=O)=O)CCCC[C@@H]1O

conformer	shape	relative energy (kJ/mol)
1	C1-C2-S3-C4 -56°; C10-C11-O12-H28 -161°; C1 on C2 axial; S3 on C2 equatorial; O12 on C11 axial; hydrogen bond O12-H···O6 1.85 Å	0.00
2	C1-C2-S3-C4 70°; C10-C11-O12-H28 -169°; C1 on C2 axial; S3 on C2 equatorial; O12 on C11 axial; hydrogen bond O12-H···O5 1.90 Å	2.91
3	C1-C2-S3-C4 44°; C10-C11-O12-H28 -77°; C1 on C2 equatorial; S3 on C2 axial; O12 on C11 equatorial; hydrogen bond O12-H···O5 1.93 Å	7.28
4	C1-C2-S3-C4 168°; C10-C11-O12-H28 68°; C1 on C2 axial; S3 on C2 equatorial; O12 on C11 axial	7.72
5	C1-C2-S3-C4 161°; C10-C11-O12-H28 -84°; C1 on C2 equatorial; S3 on C2 axial; O12 on C11 equatorial; hydrogen bond O12-H···O5 1.87 Å	18.21

CC(=O)NC1(S)CCCC1

conformer	shape	relative energy (kJ/mol)
1	C1-C2-N4-C5 -171°; C2-N4-C5-S6 64°; N4-C5-S6-H15 -66°	0.00
2	C1-C2-N4-C5 171°; C2-N4-C5-S6 -61°; N4-C5-S6-H15 62°	0.97
3	C1-C2-N4-C5 -176°; C2-N4-C5-S6 172°; N4-C5-S6-H15 68°	4.80
4	C1-C2-N4-C5 -175°; C2-N4-C5-S6 176°; N4-C5-S6-H15 77°	5.72
5	C1-C2-N4-C5 -172°; C2-N4-C5-S6 65°; N4-C5-S6-H15 82°	10.76